Computed electron affinities of radicals (isolated molecules, 298.15 K, ±3 kJ/mol):

| radical | anion | electron affinity (kJ/mol) |
| --- | --- | --- |
| CC(=O)c1cc(C=O)cc(N([NH])C=NO)n1 | CC(=O)c1cc(C=O)cc(N([NH-])C=NO)n1 | 167.7 |
| [CH2]C(=O)c1cc(C=O)cc(N(N)C=NO)n1 | [CH2-]C(=O)c1cc(C=O)cc(N(N)C=NO)n1 | 228.6 |
| [CH2]C(=O)c1cc(Sc2ccnnn2)c(N)c(CC#N)n1 | [CH2-]C(=O)c1cc(Sc2ccnnn2)c(N)c(CC#N)n1 | 241.6 |
| CC(=O)c1cc(NS(=O)(=O)[C]2CCNC2)cc2ccncc12 | CC(=O)c1cc(NS(=O)(=O)[C-]2CCNC2)cc2ccncc12 | 243.1 |
| [CH2]C(=O)c1cc(C(O)c2cc3c(o2)CCOC3)ccc1C(F)F | [CH2-]C(=O)c1cc(C(O)c2cc3c(o2)CCOC3)ccc1C(F)F | 244.3 |
| CC(=O)c1cc(C=O)cc(N(N)C=N[O])n1 | CC(=O)c1cc(C=O)cc(N(N)C=N[O-])n1 | 246.3 |
| [CH2]C(=O)c1cc(NS(=O)(=O)C2CCNC2)cc2ccncc12 | [CH2-]C(=O)c1cc(NS(=O)(=O)C2CCNC2)cc2ccncc12 | 251.7 |
| [CH2]C(=O)c1cc(C([N+](=O)[O-])C(F)(F)F)c(C(F)(F)S)cc1Cl | [CH2-]C(=O)c1cc(C([N+](=O)[O-])C(F)(F)F)c(C(F)(F)S)cc1Cl | 256.6 |
| CC(=O)c1cc(Sc2nc([NH])cc(C)c2F)cc(C)c1SC#N | CC(=O)c1cc(Sc2nc([NH-])cc(C)c2F)cc(C)c1SC#N | 263.3 |
| [CH2]C(=O)c1cc(O)c2ccncc2c1C(N)=O | [CH2-]C(=O)c1cc(O)c2ccncc2c1C(N)=O | 272.2 |
| [CH2]C(=O)c1cc(Sc2nc(N)cc(C)c2F)cc(C)c1SC#N | [CH2-]C(=O)c1cc(Sc2nc(N)cc(C)c2F)cc(C)c1SC#N | 278.3 |
| CC(=O)c1cc(Sc2ccnnn2)c(N)c([CH]C#N)n1 | CC(=O)c1cc(Sc2ccnnn2)c(N)c([CH-]C#N)n1 | 285.2 |
| CC(=O)c1cc(C([O])c2cc3c(o2)CCOC3)ccc1C(F)F | CC(=O)c1cc(C([O-])c2cc3c(o2)CCOC3)ccc1C(F)F | 293.2 |
| CC(=O)c1cc([O])c2ccncc2c1C(N)=O | CC(=O)c1cc([O-])c2ccncc2c1C(N)=O | 298.7 |
| CC(=O)c1cc([N]S(=O)(=O)C2CCNC2)cc2ccncc12 | CC(=O)c1cc([N-]S(=O)(=O)C2CCNC2)cc2ccncc12 | 346.0 |
| CC(=O)c1cc(Sc2ccnnn2)c([NH])c(CC#N)n1 | CC(=O)c1cc(Sc2ccnnn2)c([NH-])c(CC#N)n1 | 347.6 |
| CC(=O)c1cc(O)c2ccncc2c1C([NH])=O | CC(=O)c1cc(O)c2ccncc2c1C([NH-])=O | 353.2 |
| CC(=O)c1cc(OC([NH])=O)ccc1B(O)OC(F)F | CC(=O)c1cc(OC([NH-])=O)ccc1B(O)OC(F)F | 357.4 |
| CC(=O)c1cc(C([N+](=O)[O-])C(F)(F)F)c(C(F)(F)[S])cc1Cl | CC(=O)c1cc(C([N+](=O)[O-])C(F)(F)F)c(C(F)(F)[S-])cc1Cl | 380.6 |
| CC(=O)c1cc(OC(N)=O)ccc1B([O])OC(F)F | CC(=O)c1cc(OC(N)=O)ccc1B([O-])OC(F)F | 400.8 |